## Isomers (calculated, gas phase, 298.15 K)

### C4H4BF3N2O3 (±0.6 kcal/mol)

| isomer | ΔH relative to the lowest isomer listed (kcal/mol) |
| --- | --- |
| OB(O)n1nccc1OC(F)(F)F | 0.0 |
| OB(O)c1n[nH]cc1OC(F)(F)F | 16.9 |

### C7H8O3 (±0.2 kcal/mol)

| isomer | ΔH relative to the lowest isomer listed (kcal/mol) |
| --- | --- |
| O=C/C=C/C=C/CC(=O)O | 0.0 |
| O=C/C=C/C=C\CC(=O)O | 1.5 |
| O=C/C=C\C=C\CC(=O)O | 2.7 |
| O=C/C=C\C=C/CC(=O)O | 4.3 |

### C10H16F2O (±0.2 kcal/mol)

| isomer | ΔH relative to the lowest isomer listed (kcal/mol) |
| --- | --- |
| C=C[C@@H](CCO)C[C@@H](C=C)C(F)F | 0.0 |
| C=C[C@@H](CCO)C[C@H](C=C)C(F)F | 0.0 |

### C8H9BN6O4 (±0.3 kcal/mol)

| isomer | ΔH relative to the lowest isomer listed (kcal/mol) |
| --- | --- |
| Cc1[nH]nc(C(=O)c2n[nH]c(/C=N\O)n2)c1B(O)O | 0.0 |
| Cc1[nH]nc(C(=O)c2n[nH]c(/C=N/O)n2)c1B(O)O | 1.0 |

### C9H17NO2 (±0.5 kcal/mol)

| isomer | ΔH relative to the lowest isomer listed (kcal/mol) |
| --- | --- |
| CC(=O)NCC(=O)CC(C)(C)C | 0.0 |
| CC(C)(C)/C(O)=C/C(=O)CCN | 12.4 |
| CC(C)/C(O)=C/C(=O)CN(C)C | 26.1 |

### C11H21N (±0.2 kcal/mol)

| isomer | ΔH relative to the lowest isomer listed (kcal/mol) |
| --- | --- |
| C1CCC[C@@H]2CNCC[C@H]2CC1 | 0.0 |
| C1CCC[C@@H]2CNCC[C@@H]2CC1 | 3.9 |

### C5H5N3O3 (±0.5 kcal/mol)

| isomer | ΔH relative to the lowest isomer listed (kcal/mol) |
| --- | --- |
| COc1nccc([N+](=O)[O-])n1 | 0.0 |
| O=[N+]([O-])c1ccc(CO)nn1 | 24.0 |

### C16H25ClN2O5 (±0.3 kcal/mol)

| isomer | ΔH relative to the lowest isomer listed (kcal/mol) |
| --- | --- |
| COC(=O)C1(NC(=O)[C@@H]2C[C@@H]([N+](=O)[O-])CC[C@H]2Cl)CCCCCC1 | 0.0 |
| COC(=O)C1(NC(=O)[C@@H]2C[C@H]([N+](=O)[O-])CC[C@@H]2Cl)CCCCCC1 | 0.3 |
| COC(=O)C1(NC(=O)[C@@H]2C[C@@H]([N+](=O)[O-])CC[C@@H]2Cl)CCCCCC1 | 1.4 |